A distorted molecule, computed positions (Å), relaxed positions (Å), forces (eV/Å, ±0.009) and work on the way back, half of force times distance (eV). Atoms in the order of the SMILES, hydrogens last

**COc1ccc([C@H]2C[C@H]2[C@H]2CO2)cc1**

28
positions, relaxed positions, forces, work
C -4.41 1.45 0.09 -4.46 1.34 0.10 -4.15 -5.69 -1.85 0.41
O -3.63 0.23 -0.44 -3.73 0.32 -0.55 -10.81 1.15 0.84 0.55
C -2.45 0.46 -0.54 -2.37 0.43 -0.54 7.56 2.13 0.87 0.27
C -1.85 -0.57 -1.20 -1.67 -0.58 -1.19 9.30 2.28 -0.74 0.82
C -0.13 -0.51 -1.41 -0.29 -0.55 -1.23 -9.65 3.84 4.83 1.13
C 0.47 0.37 -0.50 0.44 0.48 -0.62 -4.16 -1.80 -4.53 0.24
C 1.81 0.37 -0.74 1.92 0.50 -0.70 8.65 1.44 1.07 0.59
C 2.74 0.88 0.31 2.75 0.96 0.47 -1.43 1.43 5.42 0.48
C 2.91 -0.60 0.07 2.75 -0.49 0.08 -21.05 5.75 10.87 2.05
C 2.10 -1.47 0.97 2.08 -1.47 0.97 7.69 -2.41 -2.45 -0.08
C 2.30 -2.88 0.86 2.22 -2.91 0.77 -2.73 -1.56 -0.22 0.14
O 3.01 -2.30 1.89 2.93 -2.25 1.81 -0.37 0.81 0.15 0.03
C -0.31 1.41 -0.15 -0.28 1.49 0.02 -2.59 6.10 4.97 0.63
C -1.73 1.60 0.14 -1.67 1.48 0.07 4.01 -8.63 -6.78 0.88
H -4.09 1.24 1.06 -4.20 1.40 1.16 -0.33 1.40 2.22 0.24
H -4.17 2.27 -0.48 -4.29 2.30 -0.37 0.73 1.90 -0.67 -0.05
H -5.71 1.14 -0.14 -5.51 1.06 0.00 4.24 0.96 0.98 0.45
H -2.30 -1.40 -1.56 -2.23 -1.39 -1.65 -1.77 -2.20 -1.19 -0.02
H 0.31 -1.34 -1.59 0.25 -1.35 -1.73 2.87 -5.49 -2.19 0.09
H 2.32 0.68 -1.66 2.32 0.74 -1.68 -1.10 -0.41 -0.44 -0.01
H 2.22 1.34 1.48 2.23 1.22 1.38 1.12 -1.95 -3.52 0.30
H 3.61 1.50 0.29 3.64 1.54 0.27 0.32 0.32 -1.19 0.02
H 3.60 -0.69 -0.36 3.64 -0.88 -0.40 17.35 -4.16 -10.61 0.95
H 1.31 -1.24 1.46 1.18 -1.12 1.46 -5.03 2.59 2.82 0.48
H 1.33 -3.47 1.16 1.44 -3.58 1.09 2.25 0.42 -0.70 0.13
H 2.88 -3.13 -0.01 2.84 -3.26 -0.05 0.09 -0.98 -0.16 0.07
H 0.11 2.35 0.29 0.26 2.30 0.48 0.83 -1.16 -0.41 0.05
H -2.16 2.26 0.70 -2.19 2.28 0.57 -1.82 3.91 2.63 -0.10

Sum of the work: 10.74 eV. Energy above the relaxed shape: 11.21 eV